Vibrations, calculated (gas phase, harmonic)

COC(=O)[C@@H]1C[C@H](CO)CCC1=O, C9H14O4:

Frequencies (harmonic, cm-1): 46, 66, 82, 92, 127, 154, 166, 201, 223, 233, 252, 269, 319, 354, 399, 453, 488, 518, 550, 669, 708, 758, 788, 849, 866, 922, 962, 986, 1001, 1020, 1070, 1082, 1095, 1115, 1131, 1148, 1178, 1185, 1209, 1224, 1234, 1258, 1273, 1284, 1310, 1329, 1346, 1354, 1376, 1403, 1411, 1460, 1478, 1480, 1496, 1497, 1507, 1509, 1526, 1775, 1803, 2995, 3009, 3025, 3035, 3040, 3043, 3051, 3067, 3091, 3112, 3122, 3150, 3182, 3862
Zero-point energy: 142.7 kcal/mol
Entropy at 298.15 K (vibrations below 60 cm^-1 counted as 60): 483.5 J/(mol K)
Rotational constants (GHz): 1.669, 0.425, 0.366

O=S(=O)(c1cccc2ccncc12)C1CC1, C12H11NO2S:

Frequencies (harmonic, cm-1): 45, 51, 82, 134, 170, 182, 212, 233, 287, 298, 322, 389, 410, 449, 472, 509, 519, 543, 573, 604, 657, 697, 735, 767, 791, 808, 816, 836, 853, 855, 920, 936, 953, 961, 994, 996, 1005, 1064, 1070, 1079, 1082, 1101, 1115, 1160, 1176, 1196, 1206, 1221, 1232, 1243, 1297, 1340, 1343, 1375, 1400, 1426, 1462, 1464, 1476, 1503, 1530, 1608, 1628, 1664, 3154, 3162, 3183, 3185, 3198, 3200, 3201, 3204, 3216, 3247, 3262
Zero-point energy: 131.1 kcal/mol
Entropy at 298.15 K (vibrations below 60 cm^-1 counted as 60): 474.0 J/(mol K)
Rotational constants (GHz): 0.861, 0.387, 0.325

N#Cc1ccc([C@@H]2COC(=O)[C@@H]2[C@@H]2CO2)cc1, C13H11NO3:

Frequencies (harmonic, cm-1): 39, 57, 66, 98, 126, 138, 164, 186, 214, 249, 274, 303, 397, 412, 442, 466, 501, 535, 549, 570, 638, 666, 691, 734, 752, 763, 793, 843, 855, 867, 895, 908, 932, 979, 989, 1001, 1037, 1042, 1073, 1095, 1110, 1120, 1140, 1175, 1186, 1196, 1204, 1224, 1232, 1244, 1263, 1291, 1302, 1324, 1340, 1355, 1384, 1414, 1436, 1454, 1523, 1536, 1551, 1610, 1661, 1843, 2282, 3054, 3085, 3092, 3129, 3138, 3148, 3182, 3198, 3211, 3212, 3235
Zero-point energy: 136.4 kcal/mol
Entropy at 298.15 K (vibrations below 60 cm^-1 counted as 60): 497.8 J/(mol K)
Rotational constants (GHz): 1.230, 0.250, 0.229